Distorted molecules: computed positions (Å) and forces (kJ/mol/Å, ±0.9); atoms in the order of the SMILES, hydrogens last

CC#C[C@@](O)(CCC(=O)O)OC

Energy above the relaxed shape: 31.7 kJ/mol

atom	x (Å)	y (Å)	z (Å)	Fx (kJ/mol/Å)	Fy (kJ/mol/Å)	Fz (kJ/mol/Å)
C1	1.840	1.928	-2.564	4.2	-2.4	-0.4
C2	1.022	1.392	-1.482	-0.9	0.2	0.4
C3	0.331	0.953	-0.596	-22.5	16.6	45.5
C4	-0.451	0.387	0.524	-28.5	70.2	95.2
O5	-1.599	-0.189	-0.041	27.6	43.0	35.1
C6	0.381	-0.631	1.302	-13.5	27.1	16.4
C7	0.716	-1.879	0.502	-1.7	0.8	-4.1
C8	-0.385	-2.901	0.499	-0.3	-5.7	-0.9
O9	-1.456	-2.801	1.048	-0.8	3.2	-0.6
O10	-0.038	-4.002	-0.189	3.8	5.1	1.1
O11	-0.808	1.472	1.566	155.8	-348.9	-187.7
C12	-1.533	2.455	0.951	-78.3	149.3	26.2
H13	2.784	1.389	-2.634	-2.0	1.2	0.0
H14	1.324	1.838	-3.517	-1.4	-0.1	-1.1
H15	2.063	2.979	-2.394	-1.3	-0.3	1.3
H16	-1.922	-0.860	0.573	-1.5	-1.5	4.7
H17	1.294	-0.133	1.619	0.3	0.2	0.7
H18	-0.183	-0.892	2.197	0.9	-1.1	2.7
H19	1.599	-2.376	0.905	-0.9	2.1	0.8
H20	0.951	-1.636	-0.535	0.3	-0.4	-0.1
H21	-0.790	-4.604	-0.143	-3.2	-2.1	0.2
H22	-1.754	3.101	1.795	-36.4	50.9	-26.4
H23	-0.958	3.008	0.206	4.8	2.1	-5.7
H24	-2.460	2.101	0.504	-4.9	-9.2	-3.1

F/C=C/C=C\c1cccs1

Energy above the relaxed shape: 131.5 kJ/mol

atom	x (Å)	y (Å)	z (Å)	Fx (kJ/mol/Å)	Fy (kJ/mol/Å)	Fz (kJ/mol/Å)
F1	2.877	2.252	1.783	67.7	273.0	-14.1
C2	2.497	1.038	1.875	21.3	-390.0	48.9
C3	1.664	0.468	0.998	-67.4	-44.3	28.3
C4	1.224	-0.952	1.089	112.2	124.6	41.0
C5	0.229	-1.517	0.396	-44.9	65.9	4.1
C6	-0.701	-0.755	-0.491	35.5	-310.5	-58.1
C7	-1.305	0.463	-0.469	533.6	77.9	772.0
C8	-2.100	0.728	-1.435	-552.1	419.8	-508.4
C9	-2.323	-0.224	-2.324	39.0	-448.3	-269.0
S10	-1.323	-1.700	-1.890	-65.4	266.6	66.5
H11	3.069	0.443	2.633	-71.9	66.8	-49.5
H12	1.235	1.123	0.249	-4.8	-17.3	-8.3
H13	1.806	-1.575	1.776	-19.2	15.4	-27.9
H14	0.130	-2.594	0.575	-47.0	47.3	-51.3
H15	-1.069	1.215	0.401	-49.6	-153.6	-174.5
H16	-2.647	1.684	-1.627	66.9	-70.1	61.0
H17	-2.875	-0.367	-3.293	46.4	76.7	139.5